## Computed bond lengths and angles (gas phase, atoms numbered as in the SMILES, hydrogens last)

### COC(CCN)(CCO)OC

bond: length (Å)
C1-O2: 1.419
O2-C3: 1.427
C3-C4: 1.527
C4-C5: 1.525
C5-N6: 1.465
C3-C7: 1.523
C7-C8: 1.522
C8-O9: 1.417
C3-O10: 1.411
O10-C11: 1.418

angle: value (degrees)
C1-O2-C3: 116.3
O2-C3-C4: 110.7
O2-C3-C7: 104.9
O2-C3-O10: 110.1
C4-C3-C7: 114.9
C4-C3-O10: 104.1
C7-C3-O10: 112.2
C3-C4-C5: 115.5
C4-C5-N6: 111.8
C3-C7-C8: 114.9
C7-C8-O9: 113.1
C3-O10-C11: 116.1

### C1N[C@H]2[C@H]3CCS[C@@H]3CNC[C@H]2N1

bond: length (Å)
C1-N2: 1.470
N2-C3: 1.470
C3-C4: 1.530
C4-C5: 1.527
C5-C6: 1.519
C6-S7: 1.819
S7-C8: 1.832
C8-C9: 1.520
C9-N10: 1.455
N10-C11: 1.457
C11-C12: 1.523
C12-N13: 1.463
N13-C1: 1.443
C12-C3: 1.562
C8-C4: 1.530

angle: value (degrees)
N2-C1-N13: 104.8
C1-N2-C3: 106.1
N2-C3-C4: 111.5
N2-C3-C12: 103.1
C4-C3-C12: 117.3
C3-C4-C5: 111.5
C3-C4-C8: 114.7
C5-C4-C8: 106.5
C4-C5-C6: 106.6
C5-C6-S7: 105.0
C6-S7-C8: 94.7
S7-C8-C9: 109.0
S7-C8-C4: 106.2
C9-C8-C4: 114.3

### C1N[C@H]2[C@@H]3CCS[C@H]3CNC[C@H]2N1

bond: length (Å)
C1-N2: 1.447
N2-C3: 1.470
C3-C4: 1.518
C4-C5: 1.527
C5-C6: 1.518
C6-S7: 1.818
S7-C8: 1.833
C8-C9: 1.530
C9-N10: 1.450
N10-C11: 1.452
C11-C12: 1.529
C12-N13: 1.471
N13-C1: 1.465
C12-C3: 1.558
C8-C4: 1.533

angle: value (degrees)
N2-C1-N13: 104.3
C1-N2-C3: 103.1
N2-C3-C4: 111.1
N2-C3-C12: 105.8
C4-C3-C12: 117.5
C3-C4-C5: 111.6
C3-C4-C8: 112.8
C5-C4-C8: 107.3
C4-C5-C6: 106.5
C5-C6-S7: 105.2
C6-S7-C8: 94.6
S7-C8-C9: 109.4
S7-C8-C4: 106.4
C9-C8-C4: 114.0

### N#Cc1cccc(OCCO)c1

bond: length (Å)
N1#C2: 1.158
C2-C3: 1.435
C3:C4: 1.390
C4:C5: 1.392
C5:C6: 1.384
C6:C7: 1.398
C7-O8: 1.356
O8-C9: 1.424
C9-C10: 1.507
C10-O11: 1.411
C7:C12: 1.389
C12:C3: 1.400

angle: value (degrees)
N1-C2-C3: 179.7
C2-C3-C4: 119.8
C2-C3-C12: 118.8
C4-C3-C12: 121.4
C3-C4-C5: 118.7
C4-C5-C6: 120.7
C5-C6-C7: 120.2
C6-C7-O8: 115.9
C6-C7-C12: 120.1
O8-C7-C12: 124.0
C7-O8-C9: 117.7
O8-C9-C10: 106.3
C9-C10-O11: 111.8
C7-C12-C3: 118.9

### C#CN1C[C@]2(CCO)[C@H](C(=O)O)[C@H](NO)[C@@H]3CNCO[C@@]312

bond: length (Å)
C1#C2: 1.208
C2-N3: 1.345
N3-C4: 1.480
C4-C5: 1.540
C5-C6: 1.518
C6-C7: 1.518
C7-O8: 1.421
C5-C9: 1.551
C9-C10: 1.522
C10=O11: 1.204
C10-O12: 1.333
C9-C13: 1.555
C13-N14: 1.468
N14-O15: 1.435
C13-C16: 1.529
C16-C17: 1.518
C17-N18: 1.469
N18-C19: 1.424
C19-O20: 1.470
O20-C21: 1.390
C21-N3: 1.508
C21-C5: 1.559
C21-C16: 1.519

angle: value (degrees)
C1-C2-N3: 176.4
C2-N3-C4: 120.9
C2-N3-C21: 126.1
C4-N3-C21: 92.1
N3-C4-C5: 89.5
C4-C5-C6: 113.8
C4-C5-C9: 113.3
C4-C5-C21: 87.9
C6-C5-C9: 116.3
C6-C5-C21: 119.2
C9-C5-C21: 102.7
C5-C6-C7: 115.6
C6-C7-O8: 112.7
C5-C9-C10: 111.1